**Enthalpies of isomers (calculated, gas phase, 298.15 K)**

**C10H14 (±1.9 kJ/mol)**

isomer              enthalpy above the lowest of these (kJ/mol)
C#CC/C=C/C=C/C(C)C  0.0
C(#CCC1CC1)CC1CC1   74.9

**C9H16O3 (±0.9 kJ/mol)**

isomer                             enthalpy above the lowest of these (kJ/mol)
CC(C)(C)[C@@H]1CO[C@@H](C(=O)O)C1  0.0
CC(C)(C)[C@@H]1CO[C@H](C(=O)O)C1   2.4

**C4H11NO2SSi (±0.8 kJ/mol)**

isomer                     enthalpy above the lowest of these (kJ/mol)
C/N=C(\C[SiH3])S(C)(=O)=O  0.0
C/N=C(/C[SiH3])S(C)(=O)=O  18.4

**C13H14N2 (±1 kJ/mol)**

isomer                               enthalpy above the lowest of these (kJ/mol)
N#Cc1ccc([C@@H]2C[C@H]2/C=C/CN)cc1   0.0
N#Cc1ccc([C@@H]2C[C@@H]2/C=C/CN)cc1  0.8
N#Cc1ccc([C@@H]2C[C@H]2/C=C\CN)cc1   2.3
N#Cc1ccc([C@@H]2C[C@@H]2/C=C\CN)cc1  4.0

**C11H12FN (±2 kJ/mol)**

isomer                           enthalpy above the lowest of these (kJ/mol)
C=C(/C=C/c1ccc(N)cc1)CF          0.0
C=C(C)[C@@H]1N[C@H]1c1ccc(F)cc1  68.5

**C13H11F3N2O (±3 kJ/mol)**

isomer                                enthalpy above the lowest of these (kJ/mol)
Cc1cc2ncccc2cc1NC(=O)CC(F)(F)F        0.0
N[C@@H](Oc1ccccc1)c1cc(C(F)(F)F)ccn1  114.4

**C12H15NOSi (±1 kJ/mol)**

isomer                          enthalpy above the lowest of these (kJ/mol)
C[Si](C)(C)O/C=C\c1ccc(C#N)cc1  0.0
C[Si](C)(C)O/C=C/c1ccc(C#N)cc1  5.1

**C6H13N3O3 (±2 kJ/mol)**

isomer                        enthalpy above the lowest of these (kJ/mol)
CC(=O)NCNC(=O)NCCO            0.0
CC(=O)NCNC(=O)OCCN            10.5
CC(=O)OCNC(=O)NCCN            15.3
CN(C)CNC(=O)NCC(=O)O          28.4
COCNC(=O)NCNC(C)=O            32.3
CN(C)COC(=O)NCC(N)=O          34.4
COC(=O)CNC(=O)NCCN            41.7
CN(C)CNC(=O)OCC(N)=O          49.6
CC(C)CNC(=O)NC[N+](=O)[O-]    282.4
CN(C)CC(=O)N(C)C[N+](=O)[O-]  397.3
CN(C)CN(C)C(=O)C[N+](=O)[O-]  409.6
CO/C(C[N+](=O)[O-])=N/CN(C)C  479.5